# Effects of one substituent (computed, gas phase, 298.15 K, machine-learned potential, ±2 kJ/mol)

## Bond dissociation enthalpy

substituent	molecule	product	bond dissociation enthalpy (kJ/mol)
trimethylsilyl	C[Si](C)(C)C(O)C[N+](=O)[O-]	C[Si](C)(C)[C](O)C[N+](=O)[O-] + [H]	370
hydroxy	O=[N+]([O-])CC(O)O	O=[N+]([O-])C[C](O)O + [H]	397
methoxy	COC(O)C[N+](=O)[O-]	CO[C](O)C[N+](=O)[O-] + [H]	399
propargyl	C#CCC(O)C[N+](=O)[O-]	C#CC[C](O)C[N+](=O)[O-] + [H]	396
allyl	C=CCC(O)C[N+](=O)[O-]	C=CC[C](O)C[N+](=O)[O-] + [H]	390
carbamoyl	NC(=O)C(O)C[N+](=O)[O-]	NC(=O)[C](O)C[N+](=O)[O-] + [H]	359
benzyl	O=[N+]([O-])CC(O)Cc1ccccc1	O=[N+]([O-])C[C](O)Cc1ccccc1 + [H]	391
methoxymethyl	COCC(O)C[N+](=O)[O-]	COC[C](O)C[N+](=O)[O-] + [H]	390
H	O=[N+]([O-])CCO	O=[N+]([O-])C[CH]O + [H]	395

## Hydrolysis of the C(=O)-O bond with O

substituent	molecule	product	reaction enthalpy (kJ/mol)
amino	NCOC(=O)CP(=O)(O)O	NCO + O=C(O)CP(=O)(O)O	20
chloro	O=C(CP(=O)(O)O)OCCl	O=C(O)CP(=O)(O)O + OCCl	0
H	COC(=O)CP(=O)(O)O	CO + O=C(O)CP(=O)(O)O	24
mercapto	O=C(CP(=O)(O)O)OCS	O=C(O)CP(=O)(O)O + OCS	13
tert-butyl	CC(C)(C)COC(=O)CP(=O)(O)O	CC(C)(C)CO + O=C(O)CP(=O)(O)O	25
cyclopropyl	O=C(CP(=O)(O)O)OCC1CC1	O=C(O)CP(=O)(O)O + OCC1CC1	22
vinyl	C=CCOC(=O)CP(=O)(O)O	C=CCO + O=C(O)CP(=O)(O)O	20